Reaction enthalpies from bond strengths (calculated, isolated molecules, 298.15 K, bond dissociation enthalpies in kJ/mol, ±3 kJ/mol)

Clc1ccc(-c2cccc3ccccc23)cc1 + OO -> Oc1cccc2ccccc12 + Oc1ccc(Cl)cc1: ΔH -232.3 kJ/mol
  broken: C-C in Clc1ccc(-c2cccc3ccccc23)cc1 492.9, O-O in OO 209.5
  formed: C-O in Oc1cccc2ccccc12 468.1, C-O in Oc1ccc(Cl)cc1 466.6